Relaxed molecules, calculated positions (Å). Atoms in the order of the SMILES, hydrogens last

Positions:
N1 -0.711 1.947 0.329
C2 0.411 1.188 0.909
C3 -0.090 -0.129 1.528
C4 0.825 -1.269 1.148
O5 1.634 -1.747 1.907
C6 0.760 -1.792 -0.282
O7 -0.488 -1.477 -0.903
S8 -0.550 -0.456 -2.126
O9 -1.028 -1.156 -3.252
O10 0.699 0.234 -2.170
O11 -1.662 0.480 -1.637
H12 -0.376 2.825 -0.048
H13 -1.390 2.176 1.045
H14 0.946 1.761 1.666
H15 1.103 0.993 0.093
H16 -0.115 -0.071 2.614
H17 -1.091 -0.345 1.156
H18 1.588 -1.371 -0.850
H19 0.854 -2.874 -0.256
H20 -1.320 1.084 -0.873

Bonds of each atom but hydrogen, with their lengths:
N1: C2 1.474, H12 1.013, H13 1.013
C2: N1 1.474, C3 1.539, H14 1.090, H15 1.088
C3: C2 1.539, C4 1.510, H16 1.088, H17 1.090
C4: C3 1.510, O5 1.208, C6 1.524
O5: C4 1.208
C6: C4 1.524, O7 1.429, H18 1.089, H19 1.086
O7: C6 1.429, S8 1.594
S8: O7 1.594, O9 1.409, O10 1.428, O11 1.534
O9: S8 1.409
O10: S8 1.428
O11: S8 1.534, H20 1.032

Double bonds: C4=O5, S8=O9, S8=O10

SMILES: NCCC(=O)COS(=O)(=O)O

---

Positions:
C1 -2.296 1.151 -1.040
C2 -1.674 0.618 0.224
O3 -2.273 0.607 1.281
C4 -0.297 0.083 0.153
C5 0.471 -0.064 -0.938
C6 1.816 -0.638 -0.595
C7 1.587 -1.199 0.816
C8 0.439 -0.364 1.377
Br9 1.134 1.234 2.303
H10 -2.342 0.369 -1.798
H11 -1.696 1.968 -1.441
H12 -3.298 1.505 -0.820
H13 0.185 0.228 -1.938
H14 2.150 -1.394 -1.304
H15 2.564 0.160 -0.592
H16 1.235 -2.230 0.737
H17 2.470 -1.184 1.449
H18 -0.177 -0.849 2.123

Bonds of each atom but hydrogen, with their lengths:
C1: C2 1.506, H10 1.090, H11 1.090, H12 1.085
C2: C1 1.506, O3 1.215, C4 1.479
O3: C2 1.215
C4: C2 1.479, C5 1.342, C8 1.497
C5: C4 1.342, C6 1.502, H13 1.080
C6: C5 1.502, C7 1.536, H14 1.089, H15 1.094
C7: C6 1.536, C8 1.526, H16 1.092, H17 1.087
C8: C4 1.497, C7 1.526, Br9 1.973, H18 1.082
Br9: C8 1.973

Double bonds: C2=O3, C4=C5

SMILES: CC(=O)C1=CCC[C@H]1Br

---

Positions:
C1 2.735 0.579 0.816
C2 2.344 -0.840 0.417
C3 2.496 -1.018 -1.091
C4 3.231 -1.845 1.148
C5 0.903 -1.112 0.825
O6 0.037 -0.211 0.171
C7 -1.326 -0.422 0.512
Si8 -2.365 0.847 -0.420
C9 -4.157 0.567 0.031
C10 -2.098 0.599 -2.248
C11 -1.816 2.554 0.092
H12 2.100 1.310 0.317
H13 3.772 0.778 0.546
H14 2.632 0.721 1.894
H15 2.222 -2.032 -1.391
H16 3.531 -0.846 -1.390
H17 1.858 -0.320 -1.629
H18 3.137 -1.739 2.229
H19 2.969 -2.870 0.880
H20 4.277 -1.686 0.885
H21 0.795 -1.005 1.913
H22 0.628 -2.143 0.562
H23 -1.466 -0.322 1.599
H24 -1.629 -1.446 0.251
H25 -4.321 0.689 1.103
H26 -4.802 1.280 -0.485
H27 -4.484 -0.436 -0.246
H28 -2.394 -0.405 -2.557
H29 -2.678 1.314 -2.836
H30 -1.045 0.728 -2.498
H31 -2.384 3.326 -0.429
H32 -1.948 2.707 1.164
H33 -0.759 2.696 -0.139

Bonds of each atom but hydrogen, with their lengths:
C1: C2 1.525, H12 1.089, H13 1.090, H14 1.092
C2: C1 1.525, C3 1.526, C4 1.527, C5 1.522
C3: C2 1.526, H15 1.092, H16 1.091, H17 1.088
C4: C2 1.527, H18 1.090, H19 1.091, H20 1.090
C5: C2 1.522, O6 1.410, H21 1.099, H22 1.099
O6: C5 1.410, C7 1.421
C7: O6 1.421, Si8 1.886, H23 1.101, H24 1.099
Si8: C7 1.886, C9 1.869, C10 1.864, C11 1.865
C9: Si8 1.869, H25 1.091, H26 1.091, H27 1.091
C10: Si8 1.864, H28 1.091, H29 1.092, H30 1.090
C11: Si8 1.865, H31 1.091, H32 1.091, H33 1.091

SMILES: CC(C)(C)COC[Si](C)(C)C

---

Positions:
C1 2.780 -0.839 -1.204
C2 1.799 -0.587 -0.335
C3 1.481 -1.476 0.828
C4 0.956 0.660 -0.491
O5 1.106 1.522 0.630
C6 -0.491 0.319 -0.642
C7 -1.459 0.735 0.170
C8 -2.864 0.315 -0.083
N9 -3.765 0.799 0.814
O10 -3.193 -0.410 -1.005
H11 2.979 -0.172 -2.032
H12 3.400 -1.720 -1.114
H13 2.193 -2.294 0.898
H14 1.499 -0.909 1.759
H15 0.478 -1.892 0.729
H16 1.277 1.174 -1.405
H17 2.041 1.722 0.711
H18 -0.753 -0.326 -1.474
H19 -1.238 1.379 1.011
H20 -4.733 0.573 0.686
H21 -3.494 1.426 1.546

Bonds of each atom but hydrogen, with their lengths:
C1: C2 1.335, H11 1.082, H12 1.081
C2: C1 1.335, C3 1.498, C4 1.513
C3: C2 1.498, H13 1.087, H14 1.090, H15 1.090
C4: C2 1.513, O5 1.422, C6 1.494, H16 1.097
O5: C4 1.422, H17 0.960
C6: C4 1.494, C7 1.330, H18 1.085
C7: C6 1.330, C8 1.488, H19 1.082
C8: C7 1.488, N9 1.360, O10 1.218
N9: C8 1.360, H20 1.002, H21 1.001
O10: C8 1.218

Double bonds: C1=C2, C6=C7, C8=O10

C4 [C@H]: H16, O5, C6 anticlockwise seen from C2
C6=C7 E: C4 and C8 on opposite sides

SMILES: C=C(C)[C@H](O)/C=C/C(N)=O

---

Positions:
C1 0.040 -0.762 1.399
C2 -0.240 -1.131 2.660
C3 0.623 -1.950 3.472
C4 0.502 -2.411 4.752
C5 1.674 -3.183 5.018
C6 2.417 -3.135 3.885
O7 1.796 -2.391 2.933
C8 -0.802 0.056 0.528
C9 -2.092 0.477 0.880
C10 -2.837 1.246 0.003
C11 -2.317 1.610 -1.238
C12 -1.039 1.206 -1.615
C13 -0.466 1.609 -2.938
C14 0.199 0.554 -3.859
C15 1.225 1.628 -4.277
C16 0.872 2.393 -2.985
C17 -0.300 0.430 -0.720
H18 0.978 -1.093 0.970
H19 -1.156 -0.822 3.145
H20 -0.323 -2.217 5.413
H21 1.928 -3.703 5.924
H22 3.364 -3.557 3.607
H23 -2.515 0.196 1.834
H24 -3.834 1.562 0.281
H25 -2.908 2.209 -1.918
H26 -1.220 2.156 -3.507
H27 -0.420 0.098 -4.628
H28 0.669 -0.232 -3.269
H29 2.258 1.317 -4.418
H30 0.893 2.169 -5.162
H31 1.517 2.093 -2.159
H32 0.817 3.480 -3.019
H33 0.697 0.103 -0.992

Bonds of each atom but hydrogen, with their lengths:
C1: C2 1.343, C8 1.462, H18 1.083
C2: C1 1.343, C3 1.440, H19 1.082
C3: C2 1.440, C4 1.366, O7 1.364
C4: C3 1.366, C5 1.428, H20 1.075
C5: C4 1.428, C6 1.356, H21 1.075
C6: C5 1.356, O7 1.358, H22 1.073
O7: C3 1.364, C6 1.358
C8: C1 1.462, C9 1.402, C17 1.396
C9: C8 1.402, C10 1.384, H23 1.081
C10: C9 1.384, C11 1.394, H24 1.082
C11: C10 1.394, C12 1.392, H25 1.082
C12: C11 1.392, C13 1.497, C17 1.396
C13: C12 1.497, C14 1.550, C16 1.551, H26 1.092
C14: C13 1.550, C15 1.543, H27 1.087, H28 1.089
C15: C14 1.543, C16 1.542, H29 1.088, H30 1.089
C16: C13 1.551, C15 1.542, H31 1.090, H32 1.089
C17: C8 1.396, C12 1.396, H33 1.084

Double bond: C1=C2
Aromatic bonds: C3:C4, C3:O7, C4:C5, C5:C6, C6:O7, C8:C9, C8:C17, C9:C10, C10:C11, C11:C12, C12:C17

C1=C2 E: C8 and C3 on opposite sides

SMILES: C(=C\c1ccco1)/c1cccc(C2CCC2)c1

---

Positions:
C1 -0.642 -1.232 1.235
C2 -0.620 0.009 0.741
C3 -0.162 1.205 1.518
C4 -1.070 0.260 -0.667
O5 0.010 0.777 -1.493
S6 1.136 -0.238 -1.913
O7 0.548 -1.516 -2.104
O8 1.897 0.411 -2.899
O9 2.045 -0.300 -0.629
H10 -0.347 -1.433 2.257
H11 -0.971 -2.068 0.633
H12 -0.971 1.931 1.607
H13 0.165 0.925 2.516
H14 0.661 1.703 1.005
H15 -1.464 -0.640 -1.134
H16 -1.811 1.055 -0.706
H17 1.598 -0.852 0.031

Bonds of each atom but hydrogen, with their lengths:
C1: C2 1.336, H10 1.083, H11 1.081
C2: C1 1.336, C3 1.498, C4 1.499
C3: C2 1.498, H12 1.091, H13 1.087, H14 1.090
C4: C2 1.499, O5 1.455, H15 1.088, H16 1.087
O5: C4 1.455, S6 1.573
S6: O5 1.573, O7 1.420, O8 1.404, O9 1.574
O7: S6 1.420
O8: S6 1.404
O9: S6 1.574, H17 0.970

Double bonds: C1=C2, S6=O7, S6=O8

SMILES: C=C(C)COS(=O)(=O)O

---

Positions:
O1 -1.924 -1.298 -3.573
C2 -0.898 -0.966 -3.040
C3 -0.282 -1.745 -1.885
C4 -0.356 -0.921 -0.636
C5 -1.120 -1.305 0.388
O6 -1.295 -0.653 1.564
C7 -0.574 0.522 1.736
C8 0.735 0.457 2.188
C9 1.436 1.639 2.392
C10 0.827 2.866 2.145
C11 -0.488 2.912 1.697
C12 -1.198 1.734 1.486
C13 1.152 -2.111 -2.213
F14 1.225 -2.783 -3.368
F15 1.696 -2.875 -1.267
F16 1.920 -1.020 -2.344
H17 -0.367 -0.046 -3.334
H18 -0.839 -2.675 -1.781
H19 0.213 -0.001 -0.597
H20 -1.699 -2.217 0.371
H21 1.187 -0.508 2.373
H22 2.456 1.603 2.746
H23 1.376 3.783 2.306
H24 -0.965 3.863 1.510
H25 -2.220 1.743 1.136

Bonds of each atom but hydrogen, with their lengths:
O1: C2 1.203
C2: O1 1.203, C3 1.523, H17 1.102
C3: C2 1.523, C4 1.498, C13 1.516, H18 1.089
C4: C3 1.498, C5 1.334, H19 1.082
C5: C4 1.334, O6 1.356, H20 1.080
O6: C5 1.356, C7 1.389
C7: O6 1.389, C8 1.386, C12 1.386
C8: C7 1.386, C9 1.389, H21 1.082
C9: C8 1.389, C10 1.392, H22 1.080
C10: C9 1.392, C11 1.390, H23 1.081
C11: C10 1.390, C12 1.392, H24 1.080
C12: C7 1.386, C11 1.392, H25 1.080
C13: C3 1.516, F14 1.338, F15 1.332, F16 1.341
F14: C13 1.338
F15: C13 1.332
F16: C13 1.341

Double bonds: O1=C2, C4=C5
Aromatic bonds: C7:C8, C7:C12, C8:C9, C9:C10, C10:C11, C11:C12

C3 [C@H]: H18, C4, C13 anticlockwise seen from C2
C4=C5 E: C3 and O6 on opposite sides

SMILES: O=C[C@H](/C=C/Oc1ccccc1)C(F)(F)F

---

Positions:
C1 2.770 -0.326 1.996
O2 2.010 0.122 0.866
C3 0.873 -0.543 0.677
O4 0.512 -1.488 1.329
C5 0.052 0.099 -0.458
C6 -0.389 1.502 -0.025
S7 -0.863 1.670 1.706
C8 -2.340 0.641 1.784
O9 -1.119 -0.609 -0.716
C10 -0.951 -1.936 -1.210
O11 0.913 0.125 -1.568
C12 0.369 0.753 -2.720
H13 2.174 -0.232 2.900
H14 3.065 -1.364 1.863
H15 3.638 0.319 2.036
H16 -1.208 1.823 -0.666
H17 0.456 2.177 -0.149
H18 -2.089 -0.408 1.656
H19 -2.765 0.804 2.772
H20 -3.058 0.948 1.027
H21 -1.935 -2.254 -1.538
H22 -0.588 -2.599 -0.428
H23 -0.263 -1.952 -2.054
H24 1.047 0.524 -3.535
H25 -0.624 0.369 -2.951
H26 0.316 1.835 -2.595

Bonds of each atom but hydrogen, with their lengths:
C1: O2 1.434, H13 1.087, H14 1.087, H15 1.082
O2: C1 1.434, C3 1.331
C3: O2 1.331, O4 1.204, C5 1.541
O4: C3 1.204
C5: C3 1.541, C6 1.533, O9 1.393, O11 1.405
C6: C5 1.533, S7 1.803, H16 1.088, H17 1.089
S7: C6 1.803, C8 1.802
C8: S7 1.802, H18 1.086, H19 1.088, H20 1.088
O9: C5 1.393, C10 1.426
C10: O9 1.426, H21 1.085, H22 1.088, H23 1.089
O11: C5 1.405, C12 1.420
C12: O11 1.420, H24 1.085, H25 1.089, H26 1.090

Double bond: C3=O4

SMILES: COC(=O)C(CSC)(OC)OC